## Geometry (computed, gas phase, Å, at the energy minimum)

### CC(=O)Nc1ccc2c(F)c[nH]c2c1, C10H9FN2O

Rotational constants (GHz): 2.060, 0.345, 0.296

23
C10H9FN2O
C 0.23 -0.00 -0.76
C -0.44 -0.50 1.53
H -0.25 -2.51 2.23
H -1.00 1.91 1.65
H -0.83 -0.13 2.47
C 0.84 -3.53 -0.34
C -0.27 0.41 0.46
C -0.12 -1.83 1.40
F 0.85 -4.67 0.34
H -1.27 4.82 -0.23
H 0.35 0.70 -1.57
N 1.06 -2.03 -1.96
H 1.29 -1.62 -2.84
H -1.81 3.99 1.25
N -0.64 1.74 0.72
C 1.24 -3.36 -1.63
C -0.55 2.84 -0.10
C -0.98 4.13 0.55
C 0.39 -2.28 0.18
O -0.13 2.79 -1.24
C 0.55 -1.35 -0.88
H -0.14 4.55 1.10
H 1.63 -4.08 -2.33

### COC(=O)[C@H](Cl)CCc1cccs1, C9H11ClO2S

Rotational constants (GHz): 1.036, 0.332, 0.314

24
C9H11ClO2S
H 2.44 -2.99 2.93
C -3.76 0.60 -0.20
H -0.20 2.65 -1.67
H 0.04 -0.64 0.15
C -3.41 -0.33 -1.14
C 1.00 -0.19 -0.08
Cl 1.62 -1.09 -1.51
H 1.84 1.68 -0.67
S -2.53 1.78 -0.01
C -0.16 1.57 -1.50
H -4.04 -1.16 -1.41
H 0.18 1.12 -2.44
C 0.86 1.29 -0.40
H 0.55 1.78 0.52
C 1.96 -0.44 1.05
C -2.12 -0.08 -1.70
H 3.72 -1.94 2.26
H 2.59 -1.30 3.46
C -1.52 1.04 -1.19
H -4.66 0.66 0.37
O 2.79 0.35 1.43
O 1.78 -1.65 1.58
C 2.70 -1.99 2.63
H -1.66 -0.70 -2.45

### CCCC(=S)OCN(C)C, C7H15NOS

Rotational constants (GHz): 1.498, 0.701, 0.565

25
C7H15NOS
H 1.12 -2.11 -1.02
O -0.15 0.73 -0.15
H -0.58 -1.98 -0.58
S -2.38 0.98 -1.53
H -1.78 0.49 1.11
C 1.04 1.93 2.20
H 0.72 -0.37 3.50
H -0.62 -0.96 2.51
H 1.14 0.27 -2.07
H 0.51 -1.71 -3.44
H 1.80 1.65 1.47
H -0.04 -3.30 -1.62
C 0.11 0.11 -2.38
H -1.17 -1.51 -2.97
C 0.10 -2.24 -1.39
H 0.70 2.94 1.99
H -1.23 2.17 0.88
C -0.91 1.14 1.05
H 0.99 -0.76 1.79
H -0.08 0.66 -3.29
C -0.80 0.64 -1.30
C 0.27 -0.34 2.51
H 1.49 1.92 3.19
C -0.14 -1.39 -2.62
N -0.10 1.03 2.19

### C/C(=C/Oc1ccccc1)C(=O)O, C10H10O3

Rotational constants (GHz): 2.116, 0.380, 0.345

23
C10H10O3
H 0.43 2.32 -3.09
O 1.42 -2.13 1.82
H 1.03 1.34 3.85
C 0.08 0.95 3.49
H -0.54 1.78 3.14
H -1.35 -1.43 -4.11
H -0.41 0.48 4.34
H -0.91 0.99 0.98
H 0.63 1.59 -0.73
H 0.93 -1.92 1.01
H -1.19 -2.15 -1.73
C -0.93 -0.77 -3.37
C -0.48 0.50 -3.75
C 0.07 1.35 -2.80
C 1.19 -1.19 2.75
C -0.29 -0.31 -1.11
C 0.17 0.95 -1.47
C -0.84 -1.18 -2.05
O -0.20 -0.79 0.19
O 1.70 -1.27 3.83
H -0.55 0.81 -4.78
C 0.30 -0.05 2.39
C -0.28 0.13 1.20

### CC(=O)O[C@H](O)C(=O)OC[N+](=O)[O-], C5H7NO7

Rotational constants (GHz): 1.984, 0.416, 0.398

20
C5H7NO7
C -1.63 -1.32 0.64
O -2.00 -0.20 0.36
C 0.40 -0.39 1.28
H 0.93 3.19 -1.21
O -0.41 -1.56 1.15
O 2.95 2.52 -2.59
N 2.57 1.95 -1.58
H -0.86 0.91 1.85
H -3.43 -2.33 0.15
O -0.07 0.50 2.21
O 0.76 1.54 -0.07
H -1.93 -3.21 -0.25
C 1.09 2.13 -1.29
O 0.70 -0.45 -1.12
H 0.58 1.68 -2.13
C 0.62 0.19 -0.12
C -2.42 -2.57 0.48
H -2.45 -3.11 1.43
H 1.36 -0.76 1.63
O 3.24 1.29 -0.82

### CC(=O)Nc1c[nH]nc1O[C@H]1NCC[C@]1(CO)[N+](=O)[O-], C10H15N5O5

Rotational constants (GHz): 0.554, 0.249, 0.190

35
C10H15N5O5
H -2.70 -1.78 -3.43
O 0.73 0.15 2.02
C 1.57 1.46 0.11
C -2.11 -2.52 1.66
H 2.30 3.45 -0.38
H -0.02 1.92 1.43
H -3.04 -3.03 -1.23
H -2.63 -2.42 3.71
C 0.95 1.45 1.51
C 0.92 0.49 -0.88
H 2.31 2.77 -2.66
O 3.90 1.73 -0.20
H 0.54 2.81 -2.59
N -2.30 -1.51 -2.55
C 1.48 2.79 -0.63
N -1.55 -1.52 0.92
C -2.47 -2.13 -1.36
C -1.77 -1.37 -0.45
H 1.58 2.03 2.19
H 0.54 3.27 -0.34
H 0.99 0.51 -2.91
H -0.88 -0.89 1.35
H -1.03 -1.74 3.37
O 3.21 -0.04 0.83
H -1.29 -3.50 3.35
C 1.44 2.41 -2.12
H 1.58 -0.32 1.96
N 3.02 1.03 0.24
C -1.73 -2.53 3.11
H 1.14 -0.56 -0.69
C -1.24 -0.31 -1.21
N 1.45 0.94 -2.12
O -2.87 -3.35 1.17
O -0.49 0.71 -0.71
N -1.56 -0.39 -2.49